A distorted molecule, calculated positions (Å), relaxed positions (Å), forces (eV/Å, ±0.009) and work on the way back, half of force times distance (eV). Atoms in the order of the SMILES, hydrogens last

# COC[C@@H]1CCC=C[C@H]1CC#N

atom  x (Å)  y (Å)  z (Å)  x0 (Å)  y0 (Å)  z0 (Å)  Fx (eV/Å)  Fy (eV/Å)  Fz (eV/Å)  work (eV)
C1    -0.33  -1.52  -3.23  -0.34   -1.50   -3.19   -0.34      4.29       1.85       0.08
O2    0.09   -1.15  -1.83  0.05    -1.13   -1.88   -0.83      0.00       -1.64      0.06
C3    -0.47  0.12   -1.47  -0.47   0.13    -1.52   -0.81      0.02       -2.80      0.07
C4    0.05   0.61   -0.16  0.04    0.52    -0.15   -1.37      -7.12      0.14       0.33
C5    1.45   0.77   -0.17  1.54    0.81    -0.15   4.51       4.13       -0.13      0.28
C6    1.95   1.48   1.20   1.97    1.42    1.17    0.19       -6.11      -2.08      0.22
C7    1.37   0.71   2.34   1.38    0.69    2.34    2.02       1.81       -0.36      -0.01
C8    0.43   -0.17  2.23   0.40    -0.20   2.22    -2.84      -2.72      1.39       0.08
C9    -0.30  -0.60  0.97   -0.25   -0.55   0.91    4.36       1.95       -1.74      0.21
C10   -1.70  -0.79  1.16   -1.76   -0.81   1.10    -3.16      0.19       -4.53      0.23
C11   -2.46  0.42   1.40   -2.49   0.41    1.45    0.98       -1.62      0.35       0.00
N12   -3.04  1.36   1.67   -3.05   1.39    1.72    -1.20      1.96       0.33       0.04
H13   0.11   -0.77  -3.96  0.07    -0.80   -3.92   -0.66      -0.63      0.82       0.04
H14   -1.43  -1.56  -3.30  -1.43   -1.52   -3.29   0.44       0.03       0.02       0.00
H15   0.11   -2.41  -3.40  0.06    -2.49   -3.38   1.26       -3.10      -0.50      0.09
H16   -1.59  0.07   -1.59  -1.57   0.10    -1.54   0.53       -0.11      0.79       0.02
H17   -0.24  0.86   -2.28  -0.15   0.88    -2.25   0.28       -0.31      0.54       0.02
H18   -0.52  1.37   0.12   -0.48   1.43    0.14    -2.36      4.20       1.45       0.09
H19   1.99   -0.13  -0.37  2.08    -0.12   -0.33   0.10       -0.52      0.31       0.01
H20   1.80   1.47   -1.04  1.78    1.49    -0.98   -0.73      -1.04      1.37       0.04
H21   1.72   2.43   1.27   1.67    2.48    1.22    -1.78      4.94       0.02       0.17
H22   3.02   1.50   1.24   3.06    1.42    1.26    0.86       -0.46      0.06       0.04
H23   1.83   0.94   3.27   1.78    0.91    3.32    -0.11      -0.07      0.88       0.03
H24   0.01   -0.66  3.17   0.03    -0.71   3.10    0.77       0.59       -1.12      0.03
H25   0.18   -1.52  0.53   0.16    -1.50   0.55    -0.48      0.73       0.55       0.02
H26   -1.96  -1.55  1.78   -1.91   -1.54   1.89    -0.58      -1.86      2.41       0.11
H27   -2.17  -1.21  0.15   -2.19   -1.21   0.18    0.96       0.81       1.61       0.01

Sum of the work: 2.30 eV. Energy above the relaxed shape: 2.33 eV